## Reaction enthalpies from bond strengths, computed (gas phase, 298.15 K, bond dissociation enthalpies in kJ/mol, ±2 kJ/mol)

CC(=O)CC(C)C=O + Cl (hydrogen chloride) -> CC(=O)CCl + CCC=O (propanal); broken C-C in CC(=O)CC(C)C=O 312.0, Cl-H in Cl (hydrogen chloride) 431.1; formed C-Cl in CC(=O)CCl 318.9, C-H in CCC=O (propanal) 377.3; ΔH 743.1 - 696.2 = 46.9 kJ/mol

CC(=O)OCCS + Br (hydrogen bromide) -> SCBr + COC(C)=O (methyl acetate); broken C-C in CC(=O)OCCS 349.2, Br-H in Br (hydrogen bromide) 364.7; formed C-Br in SCBr 260.7, C-H in COC(C)=O (methyl acetate) 415.7; ΔH 713.9 - 676.4 = 37.5 kJ/mol

OCCC(F)Cl + O (water) -> OCO + CC(F)Cl; broken C-C in OCCC(F)Cl 369.0, O-H in O (water) 496.4; formed C-O in OCO 412.8, C-H in CC(F)Cl 431.4; ΔH 865.4 - 844.2 = 21.2 kJ/mol

CCC1CCCC(C2CC2)N1 + CCl (chloromethane) -> CC1CCCC(C2CC2)N1 + CCCl (chloroethane); broken C-C in CCC1CCCC(C2CC2)N1 345.0, C-Cl in CCl (chloromethane) 349.7; formed C-C in CC1CCCC(C2CC2)N1 350.3, C-Cl in CCCl (chloroethane) 354.2; ΔH 694.7 - 704.5 = -9.8 kJ/mol